# Conformers, computed (gas phase, atoms numbered as in the SMILES, hydrogens last, machine-learned potential, ±0.1 kcal/mol)

## OB(O)C/C=C\c1ccco1

conformer,shape,energy above the lowest (kcal/mol)
1,H12-O1-B2-O3 -1°; O1-B2-O3-H13 178°; O1-B2-C4-C5 175°; B2-C4-C5-C6 74°; C5-C6-C7-C8 179°,0.00
2,H12-O1-B2-O3 -177°; O1-B2-O3-H13 0°; O1-B2-C4-C5 4°; B2-C4-C5-C6 -77°; C5-C6-C7-C8 5°,0.28
3,H12-O1-B2-O3 180°; O1-B2-O3-H13 178°; O1-B2-C4-C5 176°; B2-C4-C5-C6 75°; C5-C6-C7-C8 178°,2.11

## O=C(OCF)c1cc(CCN2CSC[C@H]3CCCC[C@H]32)c(F)nn1

conformer,shape,energy above the lowest (kcal/mol)
1,O1-C2-O3-C4 3°; C2-O3-C4-F5 85°; O1-C2-C6-C7 -173°; C7-C8-C9-C10 -7°; C8-C9-C10-N11 -55°; C10 on N11 equatorial; C16 on C15 equatorial; C19 on C20 axial; C14 on C15 axial; N11 on C20 equatorial,0.00
2,O1-C2-O3-C4 1°; C2-O3-C4-F5 178°; O1-C2-C6-C7 -13°; C7-C8-C9-C10 -85°; C8-C9-C10-N11 55°,2.44
3,O1-C2-O3-C4 -2°; C2-O3-C4-F5 -82°; O1-C2-C6-C7 6°; C7-C8-C9-C10 -97°; C8-C9-C10-N11 178°,3.43
4,O1-C2-O3-C4 0°; C2-O3-C4-F5 -179°; O1-C2-C6-C7 -174°; C7-C8-C9-C10 -78°; C8-C9-C10-N11 -56°,4.11
5,O1-C2-O3-C4 0°; C2-O3-C4-F5 -179°; O1-C2-C6-C7 2°; C7-C8-C9-C10 101°; C8-C9-C10-N11 177°,4.21

## CN(C)[C@]1(/C=N/c2nnsc2NS(=O)(=O)C2CCC2)CC[C@H](F)N1

conformer,shape,energy above the lowest (kcal/mol)
1,C1-N2-C4-C5 -175°; N2-C4-C5-N6 -130°; C5-N6-C7-N8 -1°; S10-C11-N12-S13 -32°; C11-N12-S13-O14 163°,0.00
2,C1-N2-C4-C5 -170°; N2-C4-C5-N6 124°; C5-N6-C7-N8 5°; S10-C11-N12-S13 33°; C11-N12-S13-O14 -38°,1.76
3,C1-N2-C4-C5 -66°; N2-C4-C5-N6 114°; C5-N6-C7-N8 -3°; S10-C11-N12-S13 -36°; C11-N12-S13-O14 36°,2.04
4,C1-N2-C4-C5 66°; N2-C4-C5-N6 32°; C5-N6-C7-N8 35°; S10-C11-N12-S13 -129°; C11-N12-S13-O14 143°; hydrogen bond N24-H···O15 2.22 Å,2.37
5,C1-N2-C4-C5 -175°; N2-C4-C5-N6 -135°; C5-N6-C7-N8 -11°; S10-C11-N12-S13 137°; C11-N12-S13-O14 -146°,5.19

## CN(C)[C@]1(/C=N/c2nnsc2NS(=O)(=O)C2CCC2)CC[C@@H](F)N1

conformer,shape,energy above the lowest (kcal/mol)
1,C1-N2-C4-C5 176°; N2-C4-C5-N6 140°; C5-N6-C7-N8 27°; S10-C11-N12-S13 33°; C11-N12-S13-O14 -28°,0.00
2,C1-N2-C4-C5 175°; N2-C4-C5-N6 137°; C5-N6-C7-N8 23°; S10-C11-N12-S13 41°; C11-N12-S13-O14 -47°,0.17
3,C1-N2-C4-C5 -175°; N2-C4-C5-N6 -137°; C5-N6-C7-N8 -15°; S10-C11-N12-S13 61°; C11-N12-S13-O14 -49°,0.26
4,C1-N2-C4-C5 -63°; N2-C4-C5-N6 134°; C5-N6-C7-N8 -16°; S10-C11-N12-S13 148°; C11-N12-S13-O14 -23°,1.59
5,C1-N2-C4-C5 -66°; N2-C4-C5-N6 -18°; C5-N6-C7-N8 -6°; S10-C11-N12-S13 -42°; C11-N12-S13-O14 171°,3.39

## CN(C)[C@]1(/C=N\c2nnsc2NS(=O)(=O)C2CCC2)CC[C@H](F)N1

conformer,shape,energy above the lowest (kcal/mol)
1,C1-N2-C4-C5 -167°; N2-C4-C5-N6 46°; C5-N6-C7-N8 41°; S10-C11-N12-S13 -42°; C11-N12-S13-O14 176°; hydrogen bond N24-H···N8 2.15 Å,0.00
2,C1-N2-C4-C5 -168°; N2-C4-C5-N6 45°; C5-N6-C7-N8 43°; S10-C11-N12-S13 33°; C11-N12-S13-O14 -47°; hydrogen bond N24-H···N8 2.17 Å,0.38
3,C1-N2-C4-C5 -68°; N2-C4-C5-N6 140°; C5-N6-C7-N8 -63°; S10-C11-N12-S13 48°; C11-N12-S13-O14 0°; hydrogen bond N24-H···N8 2.13 Å,2.67
4,C1-N2-C4-C5 53°; N2-C4-C5-N6 106°; C5-N6-C7-N8 -76°; S10-C11-N12-S13 91°; C11-N12-S13-O14 143°; hydrogen bond N24-H···O15 2.14 Å,8.34

## CN(C)[C@]1(/C=N\c2nnsc2NS(=O)(=O)C2CCC2)CC[C@@H](F)N1

conformer,shape,energy above the lowest (kcal/mol)
1,C1-N2-C4-C5 61°; N2-C4-C5-N6 44°; C5-N6-C7-N8 50°; S10-C11-N12-S13 36°; C11-N12-S13-O14 179°; hydrogen bond N24-H···N8 2.15 Å,0.00
2,C1-N2-C4-C5 -172°; N2-C4-C5-N6 42°; C5-N6-C7-N8 58°; S10-C11-N12-S13 -59°; C11-N12-S13-O14 -1°; hydrogen bond N24-H···N8 2.20 Å,1.76
3,C1-N2-C4-C5 -172°; N2-C4-C5-N6 42°; C5-N6-C7-N8 58°; S10-C11-N12-S13 -51°; C11-N12-S13-O14 -146°; hydrogen bond N24-H···N8 2.19 Å,1.97
4,C1-N2-C4-C5 171°; N2-C4-C5-N6 -37°; C5-N6-C7-N8 -57°; S10-C11-N12-S13 54°; C11-N12-S13-O14 146°,3.22
5,C1-N2-C4-C5 -178°; N2-C4-C5-N6 54°; C5-N6-C7-N8 -96°; S10-C11-N12-S13 -42°; C11-N12-S13-O14 171°,3.78